**Electron affinities of radicals, calculated (isolated molecules, 298.15 K, ±0.02 eV)**

radical	anion	electron affinity (eV)
CO[C](N)C(=O)NCO	CO[C-](N)C(=O)NCO	1.213
CC(C)C[N]CC(F)(F)F	CC(C)C[N-]CC(F)(F)F	1.408
CS(=O)[CH]CC(N)=O	CS(=O)[CH-]CC(N)=O	2.081
CS(=O)C[CH]C(N)=O	CS(=O)C[CH-]C(N)=O	2.169
[CH2]S(=O)CCC(N)=O	[CH2-]S(=O)CCC(N)=O	2.279
COC(N)C(=O)NC[O]	COC(N)C(=O)NC[O-]	2.479
COC(N)C(=O)[N]CO	COC(N)C(=O)[N-]CO	3.309
CS(=O)CCC([NH])=O	CS(=O)CCC([NH-])=O	3.349